**Calculated isomers (isolated molecules, 298.15 K, ±2 kJ/mol)**

C6H7NO2

isomer: enthalpy above the lowest of these (kJ/mol)
C=C[C@@H]1CC(=O)NC1=O: 0.0
OCc1ccc(O)nc1: 36.5
Cc1cocc1C(N)=O: 37.9

C9H19N3O2S2

CO[C@@]1(N)CN[C@@]2([C@@H](C)N)[C@H](O)SCS[C@H]21: 0.0
O=S(=O)([C@@H]1CCCNC1)[C@@H]1NCC[C@@H](S)N1: 10.2
O=S(=O)(N[C@@H]1CCSN1)[C@@H]1CCCCNC1: 28.5
NN[C@@H]1CC[C@@H](S(=O)(=O)N[C@H]2CCSC2)C1: 43.7